Geometry and vibrations (calculated, gas phase, Å, at the energy minimum)

CC(C)c1cc(C2CC2)ccn1, C11H15N

Vibrational wavenumbers, cm⁻¹: 32, 62, 118, 131, 160, 224, 228, 269, 305, 306, 346, 383, 462, 488, 538, 612, 660, 735, 774, 792, 831, 844, 846, 897, 917, 930, 934, 959, 978, 987, 1008, 1053, 1078, 1080, 1085, 1133, 1136, 1139, 1174, 1200, 1208, 1230, 1248, 1290, 1324, 1348, 1361, 1396, 1414, 1424, 1454, 1476, 1491, 1499, 1506, 1510, 1520, 1526, 1608, 1652, 3034, 3034, 3038, 3109, 3111, 3122, 3126, 3146, 3149, 3164, 3172, 3174, 3191, 3234, 3247
Zero-point energy: 147.8 kcal/mol
Entropy at 298.15 K (vibrations below 60 cm^-1 counted as 60): 442.6 J/(mol K)
Rotational constants (GHz): 1.692, 0.567, 0.485

27
CC(C)c1cc(C2CC2)ccn1 C11H15N
C 2.6384 -1.8834 0.2646
C 1.3334 -1.4972 0.9558
C 0.7116 -2.7048 1.6524
C 0.3642 -0.9051 -0.0382
C -0.0997 0.3992 0.0988
C -0.9964 0.9267 -0.8304
C -1.5232 2.3058 -0.7366
C -1.7900 2.9243 0.6145
C -0.6459 3.4166 -0.2114
C -1.3868 0.0903 -1.8720
C -0.8733 -1.1986 -1.9331
N -0.0164 -1.7028 -1.0458
H 3.1036 -1.0204 -0.2115
H 3.3424 -2.2998 0.9850
H 2.4420 -2.6306 -0.5028
H 1.5456 -0.7300 1.7044
H 0.4705 -3.4705 0.9163
H 1.4067 -3.1254 2.3791
H -0.2063 -2.4312 2.1726
H 0.2464 0.9924 0.9358
H -2.2095 2.5756 -1.5266
H -1.5694 2.3148 1.4780
H -2.6604 3.5549 0.7085
H 0.3542 3.1418 0.0893
H -0.7344 4.3836 -0.6815
H -2.0802 0.4349 -2.6270
H -1.1672 -1.8610 -2.7381

CC(C)c1cc(CN)ccn1, C9H14N2

Vibrational wavenumbers, cm⁻¹: 33, 46, 125, 152, 182, 227, 249, 262, 277, 290, 308, 400, 458, 481, 563, 610, 641, 756, 778, 838, 852, 873, 905, 934, 941, 978, 995, 1001, 1009, 1078, 1087, 1132, 1138, 1169, 1180, 1207, 1258, 1283, 1314, 1325, 1348, 1373, 1396, 1414, 1416, 1459, 1491, 1499, 1507, 1507, 1516, 1524, 1611, 1651, 1662, 2994, 3035, 3035, 3038, 3057, 3110, 3113, 3122, 3126, 3166, 3168, 3216, 3508, 3598
Zero-point energy: 137.2 kcal/mol
Entropy at 298.15 K (vibrations below 60 cm^-1 counted as 60): 435.5 J/(mol K)
Rotational constants (GHz): 2.500, 0.591, 0.541

25
CC(C)c1cc(CN)ccn1 C9H14N2
C 0.2401 -2.4007 2.0517
C -0.7255 -1.3373 1.5342
C -2.0814 -1.9567 1.2050
C -0.1495 -0.6468 0.3219
C 0.1138 0.7213 0.3240
C 0.6463 1.3314 -0.8071
C 0.9656 2.8040 -0.8086
N 0.8088 3.3832 -2.1385
C 0.8897 0.5280 -1.9158
C 0.5922 -0.8259 -1.8319
N 0.0856 -1.4161 -0.7480
H 1.2006 -1.9648 2.3257
H 0.4130 -3.1474 1.2779
H -0.1751 -2.8970 2.9286
H -0.8632 -0.5794 2.3095
H -2.7860 -1.2038 0.8526
H -1.9636 -2.7051 0.4228
H -2.5041 -2.4372 2.0872
H -0.1050 1.3062 1.2091
H 0.3591 3.2893 -0.0360
H 2.0098 2.9320 -0.5155
H 1.1365 4.3388 -2.1454
H -0.1686 3.4024 -2.3984
H 1.2924 0.9542 -2.8224
H 0.7685 -1.4726 -2.6826

CC(C)c1cc(F)ccn1, C8H10FN

Vibrational wavenumbers, cm⁻¹: 36, 123, 195, 228, 236, 264, 286, 310, 401, 477, 479, 518, 612, 651, 756, 770, 841, 880, 883, 935, 964, 978, 986, 1011, 1072, 1120, 1139, 1149, 1210, 1266, 1309, 1319, 1348, 1363, 1398, 1416, 1455, 1492, 1500, 1508, 1515, 1524, 1633, 1648, 3037, 3038, 3043, 3113, 3115, 3125, 3129, 3178, 3213, 3229
Zero-point energy: 103.5 kcal/mol
Entropy at 298.15 K (vibrations below 60 cm^-1 counted as 60): 393.6 J/(mol K)
Rotational constants (GHz): 2.683, 0.839, 0.740

20
CC(C)c1cc(F)ccn1 C8H10FN
C -0.5717 -1.8933 -1.2081
C -1.0109 -0.9071 -0.1289
C -2.2404 -0.1232 -0.5806
C 0.1161 0.0360 0.2103
C 0.6523 0.0806 1.4960
C 1.6829 0.9688 1.7316
F 2.2222 1.0373 2.9531
C 2.1661 1.7840 0.7286
C 1.5592 1.6592 -0.5152
N 0.5629 0.8154 -0.7829
H 0.2896 -2.4773 -0.8849
H -0.2976 -1.3518 -2.1121
H -1.3833 -2.5804 -1.4458
H -1.2599 -1.4632 0.7777
H -3.0595 -0.8033 -0.8130
H -2.5763 0.5679 0.1920
H -2.0019 0.4529 -1.4733
H 0.2826 -0.5543 2.2873
H 2.9718 2.4780 0.9084
H 1.8959 2.2737 -1.3401